## Computed geometry (gas phase, Å, at the energy minimum)

### C/N=C(\C)Cc1ccc(C(F)(F)F)cc1, C11H12F3N

Rotational constants (GHz): 1.492, 0.248, 0.239

27
C/N=C(\C)Cc1ccc(C(F)(F)F)cc1 C11H12F3N
C -1.779 -3.107 -1.882
N -1.003 -1.907 -2.161
C -1.317 -0.845 -1.531
C -2.426 -0.741 -0.516
C -0.499 0.396 -1.783
C 0.317 0.751 -0.564
C 1.329 -0.114 -0.139
C 2.075 0.171 0.993
C 1.809 1.328 1.722
C 2.645 1.635 2.927
F 2.848 0.546 3.679
F 2.084 2.561 3.711
F 3.858 2.095 2.585
C 0.809 2.198 1.314
C 0.068 1.905 0.173
H -1.784 -3.351 -0.817
H -1.346 -3.941 -2.425
H -2.816 -2.991 -2.204
H -3.378 -1.033 -0.961
H -2.515 0.271 -0.128
H -2.244 -1.412 0.325
H 0.153 0.198 -2.632
H -1.159 1.228 -2.034
H 1.523 -1.017 -0.704
H 2.856 -0.502 1.316
H 0.605 3.094 1.881
H -0.712 2.584 -0.145

### CN[C@@]1(C(C)(C)C)CCC[C@@H]1OC(=O)c1nncs1, C13H21N3O2S

Rotational constants (GHz): 0.704, 0.202, 0.184

40
CN[C@@]1(C(C)(C)C)CCC[C@@H]1OC(=O)c1nncs1 C13H21N3O2S
C 3.244 -1.318 0.769
N 1.863 -1.047 1.138
C 0.965 -0.351 0.199
C 0.984 1.208 0.362
C 0.343 1.957 -0.813
C 2.425 1.719 0.463
C 0.258 1.606 1.652
C 1.219 -0.866 -1.222
C 0.784 -2.338 -1.196
C -0.272 -2.437 -0.072
C -0.382 -1.033 0.521
O -1.445 -0.313 -0.161
C -2.665 -0.512 0.305
O -2.976 -1.224 1.230
C -3.678 0.277 -0.446
N -3.426 1.069 -1.448
N -4.555 1.660 -1.935
C -5.617 1.287 -1.275
S -5.335 0.183 -0.002
H 3.818 -0.454 0.425
H 3.285 -2.080 -0.007
H 3.746 -1.727 1.645
H 1.825 -0.597 2.041
H 0.325 3.023 -0.576
H -0.674 1.641 -1.023
H 0.936 1.841 -1.721
H 3.007 1.452 -0.419
H 2.940 1.344 1.346
H 2.408 2.808 0.528
H 0.385 2.675 1.827
H -0.812 1.406 1.593
H 0.653 1.086 2.527
H 2.248 -0.724 -1.550
H 0.577 -0.311 -1.903
H 0.385 -2.645 -2.160
H 1.625 -2.992 -0.974
H 0.040 -3.133 0.700
H -1.246 -2.760 -0.436
H -0.604 -1.033 1.584
H -6.602 1.652 -1.519

### CN[C@@]1(C(C)(C)C)CCC[C@H]1OC(=O)c1nncs1, C13H21N3O2S

Rotational constants (GHz): 0.652, 0.200, 0.195

40
CN[C@@]1(C(C)(C)C)CCC[C@H]1OC(=O)c1nncs1 C13H21N3O2S
C -0.086 -1.743 1.986
N -0.974 -0.911 1.181
C -0.543 0.441 0.822
C -1.661 1.071 -0.074
C -3.021 0.962 0.619
C -1.393 2.555 -0.354
C -1.747 0.358 -1.429
C -0.280 1.272 2.105
C 1.124 1.873 1.966
C 1.880 0.840 1.135
C 0.837 0.485 0.090
O 1.071 -0.782 -0.557
C 1.888 -0.767 -1.597
O 2.475 0.191 -2.039
C 2.015 -2.116 -2.209
N 1.381 -3.184 -1.815
N 1.694 -4.276 -2.569
C 2.555 -3.986 -3.506
S 3.060 -2.353 -3.552
H 0.060 -1.309 2.973
H 0.893 -1.930 1.537
H -0.576 -2.704 2.128
H -1.167 -1.419 0.329
H -3.313 -0.075 0.759
H -3.778 1.463 0.012
H -3.009 1.438 1.599
H -0.466 2.723 -0.901
H -2.203 2.948 -0.969
H -1.362 3.148 0.559
H -0.825 0.460 -2.004
H -2.549 0.804 -2.018
H -1.973 -0.703 -1.332
H -0.318 0.613 2.968
H -1.041 2.031 2.263
H 1.594 2.069 2.928
H 1.081 2.819 1.421
H 2.802 1.212 0.693
H 2.109 -0.039 1.739
H 0.844 1.247 -0.686
H 2.920 -4.726 -4.200

### O/C(=C\Cl)COC(F)(F)F, C4H4ClF3O2

Rotational constants (GHz): 2.607, 0.459, 0.420

14
O/C(=C\Cl)COC(F)(F)F C4H4ClF3O2
O -1.395 1.595 1.253
C -0.927 0.409 0.804
C -1.399 -0.785 1.157
Cl -2.713 -0.887 2.275
C 0.202 0.624 -0.148
O 0.668 -0.651 -0.588
C 1.687 -0.604 -1.458
F 2.018 -1.841 -1.770
F 2.762 0.009 -0.951
F 1.370 0.048 -2.581
H -2.120 1.418 1.866
H -1.011 -1.714 0.783
H 1.003 1.165 0.356
H -0.145 1.213 -0.997

### C#CC[C@@H](OC(C)=O)B(O)O, C6H9BO4

Rotational constants (GHz): 1.112, 1.000, 0.577

20
C#CC[C@@H](OC(C)=O)B(O)O C6H9BO4
C 2.611 -0.898 2.143
C 2.129 -0.052 1.433
C 1.542 0.956 0.552
C 0.536 0.369 -0.426
O -0.540 -0.170 0.402
C -1.327 -1.095 -0.141
C -2.232 -1.722 0.875
O -1.296 -1.406 -1.314
B -0.019 1.428 -1.490
O -0.952 1.103 -2.412
O 0.501 2.684 -1.456
H 3.043 -1.634 2.774
H 2.329 1.445 -0.022
H 1.060 1.733 1.145
H 0.988 -0.477 -0.950
H -2.486 -1.013 1.656
H -3.121 -2.098 0.382
H -1.701 -2.557 1.331
H -1.195 0.169 -2.338
H 0.130 3.238 -2.147

### O=C(CCC(=O)OC(F)(F)F)OC(F)(F)F, C6H4F6O4

Rotational constants (GHz): 1.372, 0.198, 0.191

20
O=C(CCC(=O)OC(F)(F)F)OC(F)(F)F C6H4F6O4
O 1.711 -0.174 0.034
C 1.174 0.290 -0.922
C -0.004 1.220 -0.928
C -0.615 1.328 0.454
C -1.252 0.032 0.863
O -1.450 -0.915 0.168
O -1.615 0.100 2.193
C -2.257 -0.981 2.742
F -3.406 -1.230 2.135
F -2.505 -0.670 4.001
F -1.511 -2.069 2.711
O 1.582 0.062 -2.222
C 2.677 -0.740 -2.422
F 2.483 -1.964 -1.969
F 2.868 -0.794 -3.727
F 3.763 -0.240 -1.857
H 0.346 2.193 -1.273
H -0.725 0.858 -1.659
H -1.390 2.095 0.475
H 0.127 1.599 1.202